**Calculated electron affinities of radicals (gas phase, 298.15 K, ±0.03 eV)**

radical: anion | electron affinity (eV)
CC(C)C1[CH]C(=O)N(c2ccccc2)C1: CC(C)C1[CH-]C(=O)N(c2ccccc2)C1 | 1.892